(AgI)3 clusters (±0.5 kcal/mol), computed

isomer  shape  neighbours per atom  relative energy (kcal/mol)
A       flat   2.0                  0
B       flat   1.7                  74
C       flat   1.7                  81
D       flat   2.7                  85

Isomer A (Å):
6
Ag3I3
I       1.079      2.125     -3.160
I       4.461      0.621      0.561
I      -0.340     -1.492      0.367
Ag      2.904      1.505     -1.367
Ag      2.104     -0.550      0.617
Ag      0.186      0.306     -1.482

Neighbours:
Ag: 3 with 2 I
I: 3 with 2 Ag

Isomer B (Å):
Ag (1.53, 0.80, 0.39); Ag (0.02, -1.04, -0.86); I (-2.22, -0.36, -2.07); I (0.84, 3.35, 0.38); I (-2.57, 3.56, -1.62); Ag (-0.83, 1.65, -0.90)

Neighbours:
Ag: 2 with 1 I, 1 with 3 I
I: 2 with 2 Ag, 1 with 1 Ag

Isomer C (Å):
I 1.748 -3.445 -3.969
I 3.539 -1.510 3.125
Ag -0.480 -0.572 -0.802
I 1.598 -1.216 0.842
Ag -0.228 -1.783 -3.185
Ag 1.832 -2.416 -1.508

Neighbours:
Ag: 2 with 1 I, 1 with 2 I
I: 1 with 2 Ag, 1 with 1 I, 1 with 2 Ag and 1 I


(NaCl)6 clusters (machine-learned potential, ±0.05 eV)

isomer: A, B, C, D, E
shape: compact, compact, long, compact, round
neighbours per atom: 3.3, 3.0, 3.0, 3.3, 3.0
relative energy (eV): 0.0, 0.2, 0.7, 0.8, 0.8

Isomer A (Å):
Cl 0.874 0.846 1.951
Cl 2.322 2.406 -1.336
Cl -1.275 0.884 -1.605
Na -0.108 3.211 -1.834
Cl 0.324 -2.396 -0.176
Na -0.297 -1.480 2.187
Na 1.220 0.064 -0.693
Na -1.622 1.661 1.041
Na -2.046 -1.446 -0.708
Cl -0.735 4.124 0.528
Na 1.638 3.179 1.059
Cl -2.728 -0.677 1.688

Neighbours:
Cl: 4 with 3 Na, 2 with 4 Na
Na: 4 with 3 Cl, 2 with 4 Cl

Isomer B (Å):
Na 2.466 0.000 0.145
Cl 1.301 2.309 -0.080
Na -1.281 2.154 0.144
Cl -2.715 -0.003 -0.064
Na -1.252 -2.139 0.152
Cl 1.330 -2.326 -0.071
Cl 2.660 0.003 2.792
Na 1.203 2.141 2.572
Cl -1.378 2.332 2.786
Na -2.510 0.004 2.581
Cl -1.347 -2.308 2.801
Na 1.235 -2.158 2.574

Neighbours:
Cl: 6 with 3 Na
Na: 6 with 3 Cl

Isomer C (Å):
12
Na6Cl6
Cl     -2.213      2.365      1.873
Cl      4.084     -1.149     -3.602
Cl      0.443      0.960     -0.654
Na      0.323      1.750      1.882
Cl      1.749     -2.791     -0.917
Na      3.605     -3.361     -2.558
Na      2.225     -0.393     -2.017
Na     -0.054     -1.642      0.598
Na     -2.201      1.117     -0.423
Cl      0.167     -0.561      3.034
Na     -2.391     -0.124      2.756
Cl     -2.693     -1.276      0.427

Neighbours:
Cl: 4 with 3 Na, 1 with 2 Na, 1 with 4 Na
Na: 4 with 3 Cl, 1 with 2 Cl, 1 with 4 Cl


(PbO)8 clusters (±0.05 eV)

| isomer | shape | neighbours per atom | relative energy (eV) |
| --- | --- | --- | --- |
| A | compact | 3.0 | 0.0 |
| B | compact | 3.1 | 0.1 |
| C | compact | 3.0 | 0.3 |
| D | compact | 3.1 | 0.4 |
| E | compact | 3.1 | 0.5 |
| F | long | 3.1 | 0.7 |
| G | compact | 2.9 | 0.7 |

Isomer A (Å):
atom,x,y,z
Pb,0.248,1.810,0.136
Pb,3.393,-0.087,-1.634
O,1.805,-1.899,1.882
O,-0.371,-2.348,0.177
Pb,2.475,0.180,2.031
O,-0.755,0.530,-1.298
O,-0.453,-1.596,-3.101
Pb,1.636,-3.292,0.187
Pb,-1.703,-1.477,-1.294
Pb,1.606,-2.258,-3.447
O,2.241,0.856,-0.059
O,1.936,-0.064,-3.283
Pb,-0.366,-1.563,2.240
O,0.277,0.502,1.905
O,2.462,-2.089,-1.418
Pb,-0.151,0.584,-3.422

Neighbours:
O: 8 with 3 Pb
Pb: 8 with 3 O

Isomer B (Å):
16
Pb8O8
O       0.028     -1.817      2.596
O       0.385      0.800      0.572
O      -2.238     -1.251      0.415
Pb     -1.917      0.893      0.540
O      -0.144     -1.082     -2.071
Pb      0.397      0.970     -1.849
Pb      0.443      0.303      2.819
O       0.251     -3.282     -0.358
Pb      1.824     -2.194     -1.709
O       2.354      0.166     -1.637
Pb      1.318     -3.267      1.520
O       2.470     -1.746      0.441
Pb     -2.158     -1.819      2.526
O      -1.730      0.371      2.649
Pb      2.772      0.366      0.439
Pb     -1.566     -2.541     -1.261

Neighbours:
O: 7 with 3 Pb, 1 with 4 Pb
Pb: 7 with 3 O, 1 with 4 O

Isomer C (Å):
O 2.575 2.243 -0.254
O 1.633 0.715 1.948
Pb -0.231 -0.321 2.441
O -0.181 -1.966 0.955
Pb 1.094 -0.726 -2.402
Pb 1.645 -2.866 0.142
Pb 1.723 2.733 -2.090
Pb -1.831 1.614 -0.776
Pb -1.506 -2.129 -0.784
O 2.363 -0.947 -0.627
Pb 0.788 2.713 1.260
O 0.433 -2.685 -1.707
O -0.992 1.306 1.189
O -0.039 2.868 -0.989
Pb 3.388 0.446 0.722
O -0.867 -0.190 -1.576

Neighbours:
O: 8 with 3 Pb
Pb: 6 with 3 O, 1 with 2 O, 1 with 4 O


(PbS)2 clusters (from a machine-learned potential, ±0.5 kcal/mol)

isomer	shape	neighbours per atom	relative energy (kcal/mol)
A	flattened	2.0	0
B	compact	2.5	18
C	flat	1.5	42
D	flat	2.5	51

Isomer A (Å):
S -1.662 3.388 0.722
Pb -1.134 1.372 -0.713
S -1.036 -0.149 1.306
Pb -0.734 1.993 2.618

Neighbours:
Pb: 2 with 2 S
S: 2 with 2 Pb

Isomer B (Å):
atom,x,y,z
S,-0.556,2.060,1.822
Pb,-2.850,0.703,2.166
S,-1.940,2.388,0.281
Pb,-2.578,3.671,2.555

Neighbours:
Pb: 2 with 2 S
S: 2 with 2 Pb and 1 S

Isomer C (Å):
4
Pb2S2
S      -1.881      2.789      2.497
Pb     -2.537     -0.655      1.787
S      -1.452      1.465      0.946
Pb     -2.542      1.197      4.343

Neighbours:
Pb: 2 with 1 S
S: 2 with 1 Pb and 1 S


(PbS)3 clusters (from a machine-learned potential, ±0.05 eV)

isomer: A, B, C, D, E, F
shape: compact, compact, flat, compact, compact, compact
neighbours per atom: 2.7, 2.3, 2.0, 2.3, 2.3, 2.0
relative energy (eV): 0.0, 0.4, 0.9, 1.0, 1.1, 1.4

Isomer A (Å):
S (2.40, 0.40, 0.76); Pb (1.79, 2.13, -0.98); Pb (-0.11, 0.18, 0.86); S (-0.39, 2.94, 0.57); S (-0.27, 0.49, -1.91); Pb (-1.83, 2.43, -1.45)

Neighbours:
Pb: 2 with 3 S, 1 with 2 S
S: 2 with 3 Pb, 1 with 2 Pb

Isomer B (Å):
Pb -0.254 0.179 0.332
S 0.916 -0.254 2.646
Pb -0.793 0.113 4.608
S -0.279 2.609 0.552
Pb 1.179 2.497 2.722
S -0.801 2.547 4.433

Neighbours:
Pb: 2 with 2 S, 1 with 3 S
S: 2 with 2 Pb, 1 with 3 Pb

Isomer C (Å):
atom,x,y,z
Pb,2.597,0.010,0.002
S,1.196,2.088,0.037
Pb,-1.305,2.242,0.021
S,-2.406,-0.010,-0.032
Pb,-1.285,-2.251,0.022
S,1.216,-2.082,0.021

Neighbours:
Pb: 3 with 2 S
S: 3 with 2 Pb


(SiGe)5 clusters (from a machine-learned potential, ±0.05 eV)

isomer: A, B, C, D, E, F, G
shape: round, round, round, round, round, round, round
neighbours per atom: 4.6, 4.6, 4.4, 4.2, 4.2, 4.2, 4.6
relative energy (eV): 0.0, 0.0, 0.1, 0.1, 0.2, 0.2, 0.2

Isomer A (Å):
atom,x,y,z
Si,0.158,1.143,1.095
Ge,-0.853,0.479,-2.977
Ge,1.597,-0.817,0.485
Ge,0.001,-1.586,-1.545
Si,-0.862,-1.168,0.885
Si,0.597,2.837,-0.480
Si,-1.442,1.812,-0.939
Si,1.065,0.744,-1.388
Ge,-2.330,0.853,1.188
Ge,-2.432,-0.551,-1.109

Neighbours:
Ge: 2 with 1 Ge and 3 Si, 2 with 3 Ge and 2 Si, 1 with 2 Ge and 2 Si
Si: 2 with 3 Ge and 2 Si, 1 with 2 Ge and 4 Si, 1 with 4 Ge and 1 Si, 1 with 3 Si

Isomer B (Å):
10
Ge5Si5
Ge     -0.723     -2.940      1.068
Ge      2.582     -0.305     -0.881
Si      0.375      1.072     -0.696
Ge      1.880      0.892      1.415
Si     -1.180     -0.852     -0.127
Si     -0.793      1.007      1.411
Ge      2.681     -1.637      1.426
Si      0.322     -1.020      2.048
Si      1.078     -2.300     -0.381
Ge      0.239     -0.882     -2.220

Neighbours:
Ge: 1 with 3 Si, 1 with 3 Ge and 2 Si, 1 with 2 Ge and 3 Si, 1 with 2 Ge and 2 Si, 1 with 1 Ge and 3 Si
Si: 2 with 3 Ge and 2 Si, 1 with 2 Ge and 4 Si, 1 with 1 Ge and 3 Si, 1 with 4 Ge and 1 Si

Isomer C (Å):
Si 1.301 0.369 -1.096
Si -0.374 -0.763 1.842
Si -0.020 1.573 0.980
Si -1.672 -1.411 -0.244
Ge -2.352 0.656 1.087
Ge 0.877 -1.949 -0.115
Ge 1.956 0.064 1.300
Si -1.388 0.890 -1.216
Ge 0.353 2.566 -1.192
Ge -0.316 -1.069 -2.355

Neighbours:
Ge: 2 with 1 Ge and 3 Si, 1 with 4 Si, 1 with 2 Ge and 3 Si, 1 with 3 Si
Si: 4 with 3 Ge and 2 Si, 1 with 4 Ge